**Isomers (computed, isolated molecules, 298.15 K)**

**C11H18O2 (±1 kJ/mol)**

isomer: ΔH relative to the lowest isomer listed (kJ/mol)
- C=C(CO/C=C/CCO)C1CCC1: 1.4
- C=C(CO/C=C\CCO)C1CCC1: 0.0

**C11H11ClO (±1 kJ/mol)**

- COc1ccc(/C=C\C=C\Cl)cc1: 12.6
- COc1ccc(/C=C\C=C/Cl)cc1: 10.7
- COc1ccc(/C=C/C=C/Cl)cc1: 2.6
- COc1ccc(/C=C/C=C\Cl)cc1: 0.0

**C10H7ClF3NO (±1.1 kJ/mol)**

- O=C(Cc1ccc(Cl)cc1)/N=C\C(F)(F)F: 8.3
- O=C(Cc1ccc(Cl)cc1)/N=C/C(F)(F)F: 0.0

**C5H5N3O (±1.7 kJ/mol)**

- C#Cc1n[nH]nc1OC: 188.6
- C#Cc1nnc(CN)o1: 152.5
- O/N=C/c1ccncn1: 58.9
- c1nnc2c(n1)CCO2: 37.5
- N#COCc1cnc[nH]1: 0.0

**C8H9FN2O2 (±2 kJ/mol)**

- CN(Cc1ccc(F)cc1)[N+](=O)[O-]: 274.0
- N[C@@H](C[N+](=O)[O-])c1ccc(F)cc1: 205.1
- N[C@@H](F)Cc1ccc([N+](=O)[O-])cc1: 169.1
- COc1ccc(NC(=O)NF)cc1: 150.0
- Nc1ccc([C@@H](NF)C(=O)O)cc1: 74.5
- O=C(NCF)NOc1ccccc1: 58.3
- CNc1ccc(C(=O)F)c(NO)c1: 44.5
- NN[C@@H](C(=O)O)c1ccc(F)cc1: 0.0

**C6H12N2O2 (±0.8 kJ/mol)**

- NCCC(=O)/C=C(/O)CN: 19.4
- NCCC(=O)/C=C(\O)CN: 0.0